Bond dissociation enthalpies (calculated, gas phase, 298.15 K, ±3 kJ/mol):

O=S(=O)(Nc1ncc[nH]1)c1cccc(C(O)c2cccnc2)n1:

bond: radicals formed; bond dissociation enthalpy (kJ/mol)
N-S: O=[S](=O)c1cccc(C(O)c2cccnc2)n1 + [NH]c1ncc[nH]1; 249.8
C-N: [NH]S(=O)(=O)c1cccc(C(O)c2cccnc2)n1 + [c]1ncc[nH]1; 486.9
C-S: O=[S](=O)Nc1ncc[nH]1 + OC(c1cccnc1)c1ccc[c]n1; 337.4
C-C: O=S(=O)(Nc1ncc[nH]1)c1ccc[c]n1 + O[CH]c1cccnc1; 369.7
C-O: O=S(=O)(Nc1ncc[nH]1)c1cccc([CH]c2cccnc2)n1 + hydroxyl radical ([OH]); 326.1
C-C: O=S(=O)(Nc1ncc[nH]1)c1cccc([CH]O)n1 + [c]1cccnc1; 350.9
N-H: O=S(=O)([N]c1ncc[nH]1)c1cccc(C(O)c2cccnc2)n1 + hydrogen atom ([H]); 355.3
C-H: O=S(=O)(Nc1n[c]c[nH]1)c1cccc(C(O)c2cccnc2)n1 + hydrogen atom ([H]); 495.4
C-H: O=S(=O)(Nc1nc[c][nH]1)c1cccc(C(O)c2cccnc2)n1 + hydrogen atom ([H]); 506.9
N-H: O=S(=O)(NC1=NC=C[N]1)c1cccc(C(O)c2cccnc2)n1 + hydrogen atom ([H]); 379.9
C-H: O=S(=O)(Nc1ncc[nH]1)c1[c]ccc(C(O)c2cccnc2)n1 + hydrogen atom ([H]); 485.9
C-H: O=S(=O)(Nc1ncc[nH]1)c1c[c]cc(C(O)c2cccnc2)n1 + hydrogen atom ([H]); 472.9
C-H: O=S(=O)(Nc1ncc[nH]1)c1cc[c]c(C(O)c2cccnc2)n1 + hydrogen atom ([H]); 479.0
C-H: O=S(=O)(Nc1ncc[nH]1)c1cccc([C](O)c2cccnc2)n1 + hydrogen atom ([H]); 321.9
O-H: [O]C(c1cccnc1)c1cccc(S(=O)(=O)Nc2ncc[nH]2)n1 + hydrogen atom ([H]); 452.4
C-H: O=S(=O)(Nc1ncc[nH]1)c1cccc(C(O)c2[c]ccnc2)n1 + hydrogen atom ([H]); 467.3
C-H: O=S(=O)(Nc1ncc[nH]1)c1cccc(C(O)c2c[c]cnc2)n1 + hydrogen atom ([H]); 472.7
C-H: O=S(=O)(Nc1ncc[nH]1)c1cccc(C(O)c2cc[c]nc2)n1 + hydrogen atom ([H]); 449.1
C-H: O=S(=O)(Nc1ncc[nH]1)c1cccc(C(O)c2[c]nccc2)n1 + hydrogen atom ([H]); 446.5

O=S(=O)(Nc1ncn[nH]1)c1ccccc1:

N-S: O=[S](=O)c1ccccc1 + [NH]c1ncn[nH]1; 256.7
C-N: [NH]S(=O)(=O)c1ccccc1 + [c]1ncn[nH]1; 473.5
C-S: O=[S](=O)Nc1ncn[nH]1 + phenyl radical ([c]1ccccc1); 363.5
N-H: O=S(=O)([N]c1ncn[nH]1)c1ccccc1 + hydrogen atom ([H]); 389.9
C-H: O=S(=O)(Nc1n[c]n[nH]1)c1ccccc1 + hydrogen atom ([H]); 497.6
N-H: O=S(=O)(NC1=NC=N[N]1)c1ccccc1 + hydrogen atom ([H]); 423.8
C-H: O=S(=O)(Nc1ncn[nH]1)c1[c]cccc1 + hydrogen atom ([H]); 478.0
C-H: O=S(=O)(Nc1ncn[nH]1)c1c[c]ccc1 + hydrogen atom ([H]); 474.8
C-H: O=S(=O)(Nc1ncn[nH]1)c1cc[c]cc1 + hydrogen atom ([H]); 474.0

O=S(=O)(Nc1ncns1)C1CC2CCCNC2S1:

N-S: O=[S](=O)C1CC2CCCNC2S1 + [NH]c1ncns1; 270.9
C-N: [NH]S(=O)(=O)C1CC2CCCNC2S1 + [c]1ncns1; 446.8
C-S: O=[S](=O)Nc1ncns1 + [CH]1CC2CCCNC2S1; 280.5
N-H: O=S(=O)([N]c1ncns1)C1CC2CCCNC2S1 + hydrogen atom ([H]); 388.5
C-H: O=S(=O)(Nc1n[c]ns1)C1CC2CCCNC2S1 + hydrogen atom ([H]); 477.3
C-H: O=S(=O)(Nc1ncns1)[C]1CC2CCCNC2S1 + hydrogen atom ([H]); 378.1
C-H: O=S(=O)(Nc1ncns1)C1[CH]C2CCCNC2S1 + hydrogen atom ([H]); 392.8
C-H: O=S(=O)(Nc1ncns1)C1C[C]2CCCNC2S1 + hydrogen atom ([H]); 396.6
C-H: O=S(=O)(Nc1ncns1)C1CC2[CH]CCNC2S1 + hydrogen atom ([H]); 419.1
C-H: O=S(=O)(Nc1ncns1)C1CC2C[CH]CNC2S1 + hydrogen atom ([H]); 416.3
C-H: O=S(=O)(Nc1ncns1)C1CC2CC[CH]NC2S1 + hydrogen atom ([H]); 391.4
N-H: O=S(=O)(Nc1ncns1)C1CC2CCC[N]C2S1 + hydrogen atom ([H]); 401.4
C-H: O=S(=O)(Nc1ncns1)C1CC2CCCN[C]2S1 + hydrogen atom ([H]); 368.8

O=S(=O)(Nc1ncns1)c1ccccc1:

N-S: O=[S](=O)c1ccccc1 + [NH]c1ncns1; 261.4
C-N: [NH]S(=O)(=O)c1ccccc1 + [c]1ncns1; 447.5
C-S: O=[S](=O)Nc1ncns1 + phenyl radical ([c]1ccccc1); 365.0
N-H: O=S(=O)([N]c1ncns1)c1ccccc1 + hydrogen atom ([H]); 397.5
C-H: O=S(=O)(Nc1n[c]ns1)c1ccccc1 + hydrogen atom ([H]); 474.2
C-H: O=S(=O)(Nc1ncns1)c1[c]cccc1 + hydrogen atom ([H]); 479.3
C-H: O=S(=O)(Nc1ncns1)c1c[c]ccc1 + hydrogen atom ([H]); 474.8
C-H: O=S(=O)(Nc1ncns1)c1cc[c]cc1 + hydrogen atom ([H]); 473.9

O=S(=O)(Nc1ncon1)c1cccc(CCn2cccn2)c1:

N-S: O=[S](=O)c1cccc(CCn2cccn2)c1 + [NH]c1ncon1; 276.8
C-N: [NH]S(=O)(=O)c1cccc(CCn2cccn2)c1 + [c]1ncon1; 468.6
C-S: O=[S](=O)Nc1ncon1 + [c]1cccc(CCn2cccn2)c1; 378.0
C-C: O=S(=O)(Nc1ncon1)c1c[c]ccc1 + [CH2]Cn1cccn1; 454.3
C-C: [CH2]c1cccc(S(=O)(=O)Nc2ncon2)c1 + [CH2]n1cccn1; 317.2
C-N: [CH2]Cc1cccc(S(=O)(=O)Nc2ncon2)c1 + C1=C[N]N=C1; 418.0
N-H: O=S(=O)([N]c1ncon1)c1cccc(CCn2cccn2)c1 + hydrogen atom ([H]); 429.4
C-H: O=S(=O)(Nc1n[c]on1)c1cccc(CCn2cccn2)c1 + hydrogen atom ([H]); 499.7
C-H: O=S(=O)(Nc1ncon1)c1[c]ccc(CCn2cccn2)c1 + hydrogen atom ([H]); 480.2
C-H: O=S(=O)(Nc1ncon1)c1c[c]cc(CCn2cccn2)c1 + hydrogen atom ([H]); 474.1
C-H: O=S(=O)(Nc1ncon1)c1cc[c]c(CCn2cccn2)c1 + hydrogen atom ([H]); 476.5
C-H: O=S(=O)(Nc1ncon1)c1cccc([CH]Cn2cccn2)c1 + hydrogen atom ([H]); 385.6
C-H: O=S(=O)(Nc1ncon1)c1cccc(C[CH]n2cccn2)c1 + hydrogen atom ([H]); 395.3
C-H: O=S(=O)(Nc1ncon1)c1cccc(CCn2[c]ccn2)c1 + hydrogen atom ([H]); 500.4
C-H: O=S(=O)(Nc1ncon1)c1cccc(CCn2c[c]cn2)c1 + hydrogen atom ([H]); 503.7
C-H: O=S(=O)(Nc1ncon1)c1cccc(CCn2cc[c]n2)c1 + hydrogen atom ([H]); 490.7
C-H: O=S(=O)(Nc1ncon1)c1[c]c(CCn2cccn2)ccc1 + hydrogen atom ([H]); 479.6

O=S(=O)(Nc1ncsn1)C1CCCC1:

N-S: O=[S](=O)C1CCCC1 + [NH]c1ncsn1; 275.5
C-N: [NH]S(=O)(=O)C1CCCC1 + [c]1ncsn1; 449.1
C-S: O=[S](=O)Nc1ncsn1 + [CH]1CCCC1; 320.8
N-H: O=S(=O)([N]c1ncsn1)C1CCCC1 + hydrogen atom ([H]); 415.0
C-H: O=S(=O)(Nc1n[c]sn1)C1CCCC1 + hydrogen atom ([H]); 474.8
C-H: O=S(=O)(Nc1ncsn1)[C]1CCCC1 + hydrogen atom ([H]); 399.5
C-H: O=S(=O)(Nc1ncsn1)C1[CH]CCC1 + hydrogen atom ([H]); 406.7
C-H: O=S(=O)(Nc1ncsn1)C1C[CH]CC1 + hydrogen atom ([H]); 409.2

O=S(=O)(Nc1nnc[nH]1)c1nnc[nH]1:

N-S: O=[S](=O)c1nnc[nH]1 + [NH]c1nnc[nH]1; 263.4
C-N: [NH]S(=O)(=O)c1nnc[nH]1 + [c]1nnc[nH]1; 480.0
C-S: O=[S](=O)Nc1nnc[nH]1 + [c]1nnc[nH]1; 364.4
N-H: O=S(=O)([N]c1nnc[nH]1)c1nnc[nH]1 + hydrogen atom ([H]); 375.5
C-H: O=S(=O)(Nc1nn[c][nH]1)c1nnc[nH]1 + hydrogen atom ([H]); 498.0
N-H: O=S(=O)(NC1=NN=C[N]1)c1nnc[nH]1 + hydrogen atom ([H]); 398.9
C-H: O=S(=O)(Nc1nnc[nH]1)c1nn[c][nH]1 + hydrogen atom ([H]); 504.4
N-H: O=S(=O)(Nc1nnc[nH]1)C1=NN=C[N]1 + hydrogen atom ([H]); 453.8

O=S(=O)(Nc1nncs1)C1CSc2cscc21:

N-S: O=[S](=O)C1CSc2cscc21 + [NH]c1nncs1; 258.8
C-N: [NH]S(=O)(=O)C1CSc2cscc21 + [c]1nncs1; 455.6
C-S: O=[S](=O)Nc1nncs1 + [CH]1CSc2cscc21; 268.9
N-H: O=S(=O)([N]c1nncs1)C1CSc2cscc21 + hydrogen atom ([H]); 397.2
C-H: O=S(=O)(Nc1nn[c]s1)C1CSc2cscc21 + hydrogen atom ([H]); 474.2
C-H: O=S(=O)(Nc1nncs1)[C]1CSc2cscc21 + hydrogen atom ([H]); 364.7
C-H: O=S(=O)(Nc1nncs1)C1[CH]Sc2cscc21 + hydrogen atom ([H]); 383.4
C-H: O=S(=O)(Nc1nncs1)C1CSc2[c]scc21 + hydrogen atom ([H]); 499.1
C-H: O=S(=O)(Nc1nncs1)C1CSc2cs[c]c21 + hydrogen atom ([H]); 495.4